A distorted molecule: calculated positions (Å), relaxed positions (Å), forces (eV/Å, ±0.009) and work on the way back, half of force times distance (eV); atoms in the order of the SMILES, hydrogens last

C[S@@](=O)/C=C\[C@@H]1C[C@@H]1C(=O)O:

C1: at (-2.612, -2.295, -0.244); relaxed (-2.599, -2.279, -0.201); force (1.243, -0.620, 1.431); work (0.034)
S2: at (-1.651, -1.621, -1.644); relaxed (-1.691, -1.605, -1.603); force (-0.732, 0.697, 1.153); work (0.044)
O3: at (-2.253, -0.255, -1.741); relaxed (-2.160, -0.209, -1.769); force (0.629, -0.271, -0.382); work (0.028)
C4: at (-0.065, -1.636, -0.745); relaxed (-0.106, -1.646, -0.810); force (-4.012, -6.604, -2.212); work (0.187)
C5: at (0.673, -0.685, -0.442); relaxed (0.694, -0.617, -0.505); force (4.054, 6.649, 0.556); work (0.251)
C6: at (0.381, 0.792, -0.725); relaxed (0.415, 0.816, -0.693); force (3.052, -0.807, 1.868); work (0.072)
C7: at (1.558, 1.799, -0.904); relaxed (1.558, 1.764, -0.872); force (1.062, -3.580, 1.488); work (0.086)
C8: at (0.786, 1.794, 0.370); relaxed (0.785, 1.814, 0.414); force (-1.101, 0.701, 0.930); work (0.028)
C9: at (1.418, 1.291, 1.625); relaxed (1.442, 1.315, 1.637); force (-0.031, 0.307, 0.901); work (0.009)
O10: at (2.379, 0.576, 1.709); relaxed (2.395, 0.576, 1.683); force (0.478, -0.348, -0.537); work (0.011)
O11: at (0.829, 1.721, 2.789); relaxed (0.840, 1.784, 2.748); force (-1.357, 0.923, -2.475); work (0.072)
H12: at (-2.167, -3.319, 0.049); relaxed (-2.199, -3.255, 0.061); force (-0.847, 1.584, -0.310); work (0.062)
H13: at (-2.486, -1.524, 0.606); relaxed (-2.508, -1.580, 0.626); force (-0.208, -1.300, -1.328); work (0.025)
H14: at (-3.666, -2.378, -0.528); relaxed (-3.636, -2.369, -0.516); force (0.394, 0.006, -0.099); work (0.005)
H15: at (0.234, -2.730, -0.708); relaxed (0.231, -2.664, -0.649); force (-0.208, 1.420, 0.291); work (0.056)
H16: at (1.687, -0.814, -0.066); relaxed (1.655, -0.859, -0.068); force (-0.286, -0.342, 0.171); work (0.012)
H17: at (-0.523, 1.017, -1.145); relaxed (-0.510, 1.053, -1.191); force (-1.978, 0.484, -1.152); work (0.022)
H18: at (1.435, 2.555, -1.596); relaxed (1.432, 2.586, -1.559); force (-0.205, 1.420, -1.085); work (0.002)
H19: at (2.596, 1.314, -0.814); relaxed (2.554, 1.351, -0.796); force (-1.718, 0.931, -0.242); work (0.051)
H20: at (0.028, 2.574, 0.572); relaxed (0.077, 2.611, 0.568); force (0.686, -0.487, -0.279); work (0.008)
H21: at (1.370, 1.406, 3.479); relaxed (1.329, 1.413, 3.494); force (1.082, -0.762, 1.313); work (-0.015)

Sum of the work: 1.053 eV. Energy above the relaxed shape: 1.030 eV